Computed proton affinities (isolated molecules, 298.15 K, machine-learned potential, ±0.6 kcal/mol)

O=C1C=CCC(CO)C1

ion formed: atom | proton affinity (kcal/mol)
OCC1CC=CC(=[OH+])C1: O | 209.9
O=C1C=CCC(C[OH2+])C1: O | 190.1

COC(=O)c1ccc2ccc(C(F)(F)F)nc2c1

COC(=O)c1ccc2ccc(C(F)(F)F)[nH+]c2c1: N | 217.1
COC(=[OH+])c1ccc2ccc(C(F)(F)F)nc2c1: O | 199.4
C[OH+]C(=O)c1ccc2ccc(C(F)(F)F)nc2c1: O | 177.5

C1CC2NCSC2CO1

C1CC2[NH2+]CSC2CO1: N | 215.5
C1CC2NC[SH+]C2CO1: S | 205.8
C1CC2NCSC2C[OH+]1: O | 195.8

Cc1ccc(N=CC=COc2ccccc2)cc1

Cc1ccc([NH+]=CC=COc2ccccc2)cc1: N | 236.4

NC(=O)C1CN(C(F)(F)F)CCO1

NC(=O)C1C[NH+](C(F)(F)F)CCO1: N | 210.4
NC(=[OH+])C1CN(C(F)(F)F)CCO1: O | 206.5